Conformers of CN(c1ccccc1)c1cncc(/C=N/O)n1 (calculated, gas phase, atoms numbered as in the SMILES, hydrogens last, from a machine-learned potential, ±0.4 kJ/mol):

conformer	shape	relative energy (kJ/mol)
1	C1-N2-C3-C4 69°; C1-N2-C9-C10 -177°; C12-C13-C14-N15 -2°; C14-N15-O16-H29 180°	0.00
2	C1-N2-C3-C4 -47°; C1-N2-C9-C10 167°; C12-C13-C14-N15 -1°; C14-N15-O16-H29 180°	0.94
3	C1-N2-C3-C4 -65°; C1-N2-C9-C10 170°; C12-C13-C14-N15 1°; C14-N15-O16-H29 180°	2.03
4	C1-N2-C3-C4 109°; C1-N2-C9-C10 177°; C12-C13-C14-N15 -179°; C14-N15-O16-H29 180°	7.41
5	C1-N2-C3-C4 -126°; C1-N2-C9-C10 -170°; C12-C13-C14-N15 179°; C14-N15-O16-H29 180°	8.25